# Conformers (calculated, isolated molecules, atoms numbered as in the SMILES, hydrogens last, from a machine-learned potential, ±0.004 eV)

## COc1cc(F)on1

conformer: shape; relative energy (eV)
1: C1-O2-C3-C4 180°; 0.000
2: C1-O2-C3-C4 1°; 0.176

12
COc1cc(F)on1 conformer 1, 0.000 eV
C 1.419 1.535 -0.662
O 0.878 0.245 -0.963
C -0.035 -0.189 -0.102
C -0.698 -1.443 -0.221
C -1.497 -1.412 0.862
F -2.360 -2.275 1.322
O -1.376 -0.308 1.582
N -0.409 0.505 0.946
H 0.630 2.284 -0.666
H 1.897 1.525 0.315
H 2.143 1.736 -1.442
H -0.591 -2.202 -0.970

12
COc1cc(F)on1 conformer 2, 0.176 eV
C -1.669 -0.972 0.570
O -0.412 -0.815 1.216
C 0.487 -0.098 0.541
C 0.350 0.537 -0.729
C 1.572 1.093 -0.867
F 2.082 1.815 -1.827
O 2.376 0.858 0.148
N 1.668 0.072 1.085
H -2.146 -0.006 0.408
H -2.275 -1.569 1.241
H -1.554 -1.494 -0.380
H -0.479 0.578 -1.406

## COc1cc(N(C)C)on1

conformer: shape | relative energy (eV)
1: C1-O2-C3-C4 179°; C4-C5-N6-C7 -154° | 0.000
2: C1-O2-C3-C4 2°; C4-C5-N6-C7 15° | 0.168